Computed reaction energies (gas phase, 298.15 K, machine-learned potential, ±0.03 eV)

reaction: type; heat of reaction (eV)
- O=C(O)CCN=C=S + methane (C) -> propionic acid (CCC(=O)O) + CN=C=S: exchange of groups with methane; 0.132
- O=C(O)CCN=C=S + methylamine (CN) -> CNC(=O)CCN=C=S + water (O): condensation of the acid with methylamine; -0.370
- O=C(O)CCN=C=S + methanol (CO) -> COC(=O)CCN=C=S + water (O): esterification with methanol; -0.248
- O=C(O)CCN=C=S + chlorine (ClCl) -> O=C(O)C(Cl)CN=C=S + hydrogen chloride (Cl): chlorination of a saturated carbon; -1.075
- NC(O)Cc1ncno1 + methane (C) -> CC(N)O + Cc1ncno1: exchange of groups with methane; 0.181
- NC(O)Cc1ncno1 -> NC=Cc1ncno1 + water (O): loss of water; 0.159
- NC(O)Cc1ncno1 + chlorine (ClCl) -> NC(O)Cc1nc(Cl)no1 + hydrogen chloride (Cl): chlorination of the aromatic ring; -1.097
- NC(O)Cc1ncno1 + methane (C) -> CCc1ncno1 + NCO: exchange of groups with methane; 0.403
- NCc1cocc1Cl + nitric acid (O[N+](=O)[O-]) -> NCc1c(Cl)coc1[N+](=O)[O-] + water (O): nitration of the aromatic ring with nitric acid; -1.087
- NCc1cocc1Cl + chlorine (ClCl) -> NC(Cl)c1cocc1Cl + hydrogen chloride (Cl): chlorination of a saturated carbon; -1.414
- NCc1cocc1Cl + chlorine (ClCl) -> NCc1c(Cl)coc1Cl + hydrogen chloride (Cl): chlorination of the aromatic ring; -1.163
- NCc1cocc1Cl + nitric acid (O[N+](=O)[O-]) -> NCc1coc([N+](=O)[O-])c1Cl + water (O): nitration of the aromatic ring with nitric acid; -0.978